Proton affinities (computed, isolated molecules, 298.15 K, from a machine-learned potential, ±0.5 kcal/mol):

CNc1n[nH]cc1C(=O)c1cc2c(o1)CCC(Cl)C2

ion formed: atom, proton affinity (kcal/mol)
C[NH2+]c1n[nH]cc1C(=O)c1cc2c(o1)CCC(Cl)C2: N, 227.8
CNc1[nH+][nH]cc1C(=O)c1cc2c(o1)CCC(Cl)C2: N, 227.0
CNc1n[nH]cc1C(=[OH+])c1cc2c(o1)CCC(Cl)C2: O, 226.2

C=CC(=O)C(=O)c1ccccc1

C=CC(=O)C(=[OH+])c1ccccc1: O, 201.9
C=CC(=[OH+])C(=O)c1ccccc1: O, 198.7

NCCC(=O)NCN

NCCC(=[OH+])NCN: O, 230.0
NCNC(=O)CC[NH3+]: N, 229.7
NCCC(=O)NC[NH3+]: N, 227.8

O=C(O)C1C=CC=CC=C1

OC(=[OH+])C1C=CC=CC=C1: O, 199.1